Reaction thermochemistry (calculated, gas phase, 298.15 K, from a machine-learned potential, ±0.8 kcal/mol)

{"reaction": "CC(C)(C)CC=Cc1cccc(Cl)c1 + ClCl (chlorine) = CC(C)(C)CC=Cc1cc(Cl)cc(Cl)c1 + Cl (hydrogen chloride)", "delta_h_kcal_per_mol": -28.8}
{"reaction": "CC(C)(C)CC=Cc1cccc(Cl)c1 + Br (hydrogen bromide) = CC(C)(C)CCC(Br)c1cccc(Cl)c1", "delta_h_kcal_per_mol": -13.6}
{"reaction": "CC(=O)c1cc([N+](=O)[O-])nc(C=O)n1 + NO (hydroxylamine) = CC(=NO)c1cc([N+](=O)[O-])nc(C=O)n1 + O (water)", "delta_h_kcal_per_mol": -13.9}
{"reaction": "FC(F)(F)c1ccc2ccc(S)cc2n1 + O[N+](=O)[O-] (nitric acid) = O=[N+]([O-])c1cc(S)cc2nc(C(F)(F)F)ccc12 + O (water)", "delta_h_kcal_per_mol": -25.0}
{"reaction": "FC(F)(F)c1ccc2ccc(S)cc2n1 + ClCl (chlorine) = FC(F)(F)c1cc(Cl)c2ccc(S)cc2n1 + Cl (hydrogen chloride)", "delta_h_kcal_per_mol": -28.6}
{"reaction": "NCc1ccc2cc(Cl)oc2c1 + ClCl (chlorine) = NC(Cl)c1ccc2cc(Cl)oc2c1 + Cl (hydrogen chloride)", "delta_h_kcal_per_mol": -34.1}
{"reaction": "NCc1ccc2cc(Cl)oc2c1 + ClCl (chlorine) = NCc1ccc2c(Cl)c(Cl)oc2c1 + Cl (hydrogen chloride)", "delta_h_kcal_per_mol": -26.0}